**Reaction enthalpies from bond strengths, computed (gas phase, 298.15 K, bond dissociation enthalpies in kJ/mol, ±2 kJ/mol)**

CC(=O)c1cscc1Cl + Cl (hydrogen chloride) → CCl (chloromethane) + O=Cc1cscc1Cl
Broken: C-C in CC(=O)c1cscc1Cl 354.7, Cl-H in Cl (hydrogen chloride) 431.1
Formed: C-Cl in CCl (chloromethane) 349.7, C-H in O=Cc1cscc1Cl 381.8
ΔH = 785.8 - 731.5 = 54.3 kJ/mol

CC(=O)c1cnc(C2CC2)cn1 + Cl (hydrogen chloride) → ClC1CC1 (chlorocyclopropane) + CC(=O)c1cnccn1
Broken: C-C in CC(=O)c1cnc(C2CC2)cn1 470.1, Cl-H in Cl (hydrogen chloride) 431.1
Formed: C-Cl in ClC1CC1 (chlorocyclopropane) 383.8, C-H in CC(=O)c1cnccn1 451.1
ΔH = 901.2 - 834.9 = 66.3 kJ/mol